# Condensation of the acid with methylamine with CN by substituent (calculated, isolated molecules, 298.15 K, machine-learned potential, ±2 kJ/mol)

| substituent | molecule | product | reaction enthalpy (kJ/mol) |
| --- | --- | --- | --- |
| acetoxy | CC(=O)OCC(=O)C(=O)O | CNC(=O)C(=O)COC(C)=O + O | -50.1 |
| propargyl | C#CCCC(=O)C(=O)O | C#CCCC(=O)C(=O)NC + O | -48.0 |
| 4-methylphenyl | Cc1ccc(CC(=O)C(=O)O)cc1 | CNC(=O)C(=O)Cc1ccc(C)cc1 + O | -46.9 |
| isopropenyl | C=C(C)CC(=O)C(=O)O | C=C(C)CC(=O)C(=O)NC + O | -46.7 |
| dimethylamino | CN(C)CC(=O)C(=O)O | CNC(=O)C(=O)CN(C)C + O | -46.5 |